Proton affinities of CSSCC(C)(C)C, calculated (isolated molecules, 298.15 K, ±0.5 kcal/mol)

ion formed: atom | proton affinity (kcal/mol)
- CS[SH+]CC(C)(C)C: S | 197.8
- C[SH+]SCC(C)(C)C: S | 195.6